## Calculated proton affinities (gas phase, 298.15 K, from a machine-learned potential, ±0.03 eV)

### NCc1cccc(C(=O)CCO)c1

ion formed: atom; proton affinity (eV)
[NH3+]Cc1cccc(C(=O)CCO)c1: N; 9.580
NCc1cccc(C(=[OH+])CCO)c1: O; 9.087

### NCc1cccc(C(=O)CCc2ccccc2)c1

[NH3+]Cc1cccc(C(=O)CCc2ccccc2)c1: N; 9.858
NCc1cccc(C(=[OH+])CCc2ccccc2)c1: O; 9.327